# Conformers (calculated, gas phase, atoms numbered as in the SMILES, hydrogens last, ±0.1 kcal/mol)

## CS[C@H]1CCCN(CCc2cnc3cc(C(F)F)ncc3c2)C1

| conformer | shape | ΔE (kcal/mol) |
| --- | --- | --- |
| 1 | C1-S2-C3-C4 70°; C6-N7-C8-C9 -161°; N7-C8-C9-C10 58°; C8-C9-C10-C11 -86°; C14-C15-C16-F17 22°; S2 on C3 equatorial; C8 on N7 equatorial | 0.00 |
| 2 | C1-S2-C3-C4 -56°; C6-N7-C8-C9 -166°; N7-C8-C9-C10 172°; C8-C9-C10-C11 -77°; C14-C15-C16-F17 -95°; S2 on C3 equatorial; C8 on N7 equatorial | 1.32 |
| 3 | C1-S2-C3-C4 -57°; C6-N7-C8-C9 -171°; N7-C8-C9-C10 61°; C8-C9-C10-C11 178°; C14-C15-C16-F17 21°; S2 on C3 equatorial; C8 on N7 equatorial | 1.42 |
| 4 | C1-S2-C3-C4 -56°; C6-N7-C8-C9 -65°; N7-C8-C9-C10 -44°; C8-C9-C10-C11 -47°; C14-C15-C16-F17 -60°; S2 on C3 equatorial; C8 on N7 equatorial | 1.63 |
| 5 | C1-S2-C3-C4 167°; C6-N7-C8-C9 79°; N7-C8-C9-C10 -62°; C8-C9-C10-C11 -63°; C14-C15-C16-F17 97°; S2 on C3 equatorial; C8 on N7 equatorial | 1.86 |

## CS[C@H]1CCCN(CO)[C@]1(Cl)C(C)=O

| conformer | shape | ΔE (kcal/mol) |
| --- | --- | --- |
| 1 | C1-S2-C3-C4 107°; C6-N7-C8-O9 -75°; N7-C8-O9-H27 -56°; N7-C10-C12-C13 121°; S2 on C3 equatorial; C8 on N7 equatorial; Cl11 on C10 axial; C12 on C10 equatorial | 0.00 |
| 2 | C1-S2-C3-C4 -39°; C6-N7-C8-O9 -78°; N7-C8-O9-H27 -56°; N7-C10-C12-C13 128°; S2 on C3 equatorial; C8 on N7 equatorial; Cl11 on C10 axial; C12 on C10 equatorial | 0.66 |
| 3 | C1-S2-C3-C4 82°; C6-N7-C8-O9 -70°; N7-C8-O9-H27 -61°; N7-C10-C12-C13 -67°; S2 on C3 equatorial; C8 on N7 equatorial; Cl11 on C10 axial; C12 on C10 equatorial | 2.84 |
| 4 | C1-S2-C3-C4 148°; C6-N7-C8-O9 52°; N7-C8-O9-H27 61°; N7-C10-C12-C13 -53°; S2 on C3 equatorial; C8 on N7 equatorial; Cl11 on C10 axial; C12 on C10 equatorial | 2.94 |
| 5 | C1-S2-C3-C4 109°; C6-N7-C8-O9 -74°; N7-C8-O9-H27 -79°; N7-C10-C12-C13 94°; S2 on C3 equatorial; C8 on N7 axial; Cl11 on C10 axial; C12 on C10 equatorial; hydrogen bond O9-H···O14 2.09 Å | 3.03 |

## CS[C@H]1CCCN1C#C[C@H]([C@H]1CCCCN1)[C@](O)(/C=N\O)CCO

| conformer | shape | ΔE (kcal/mol) |
| --- | --- | --- |
| 1 | C1-S2-C3-C4 -58°; C9-C10-C11-C12 -61°; C9-C10-C17-O18 166°; C10-C17-O18-H46 -173°; C10-C17-C19-N20 164°; C10 on C11 equatorial; hydrogen bond O18-H···O21 1.94 Å | 0.00 |
| 2 | C1-S2-C3-C4 -172°; C9-C10-C11-C12 -62°; C9-C10-C17-O18 177°; C10-C17-O18-H46 -157°; C10-C17-C19-N20 152°; C10 on C11 equatorial; hydrogen bond O18-H···O21 1.85 Å | 1.06 |
| 3 | C1-S2-C3-C4 167°; C9-C10-C11-C12 54°; C9-C10-C17-O18 -168°; C10-C17-O18-H46 -42°; C10-C17-C19-N20 147°; hydrogen bond O18-H···N16 1.77 Å; hydrogen bond O21-H···O18 1.76 Å | 1.66 |
| 4 | C1-S2-C3-C4 -172°; C9-C10-C11-C12 63°; C9-C10-C17-O18 -45°; C10-C17-O18-H46 51°; C10-C17-C19-N20 157°; C10 on C11 equatorial; hydrogen bond O24-H···O18 2.17 Å; hydrogen bond O24-H···O21 2.30 Å | 3.57 |

## CS[C@H]1CCCN1C#C[C@H]([C@H]1CCCCN1)[C@@](O)(/C=N\O)CCO

| conformer | shape | ΔE (kcal/mol) |
| --- | --- | --- |
| 1 | C1-S2-C3-C4 -65°; C9-C10-C11-C12 -64°; C9-C10-C17-O18 48°; C10-C17-O18-H46 -51°; C10-C17-C19-N20 55°; C10 on C11 equatorial | 0.00 |
| 2 | C1-S2-C3-C4 149°; C9-C10-C11-C12 -61°; C9-C10-C17-O18 53°; C10-C17-O18-H46 -67°; C10-C17-C19-N20 -155°; C10 on C11 equatorial; hydrogen bond O21-H···O18 1.76 Å | 3.42 |
| 3 | C1-S2-C3-C4 -62°; C9-C10-C11-C12 68°; C9-C10-C17-O18 94°; C10-C17-O18-H46 57°; C10-C17-C19-N20 -161°; C10 on C11 equatorial; hydrogen bond O18-H···N16 1.85 Å; hydrogen bond O21-H···O18 1.78 Å | 4.11 |
| 4 | C1-S2-C3-C4 87°; C9-C10-C11-C12 74°; C9-C10-C17-O18 -167°; C10-C17-O18-H46 78°; C10-C17-C19-N20 -78°; C10 on C11 equatorial; hydrogen bond O18-H···O21 1.87 Å | 4.57 |

## CS[C@H]1CCCN1C#C[C@H]([C@@H]1CCCCN1)[C@@](O)(/C=N/O)CCO

| conformer | shape | ΔE (kcal/mol) |
| --- | --- | --- |
| 1 | C1-S2-C3-C4 -67°; C9-C10-C11-C12 77°; C9-C10-C17-O18 -176°; C10-C17-O18-H46 -170°; C10-C17-C19-N20 -125°; C10 on C11 equatorial; hydrogen bond O18-H···O24 1.94 Å | 0.00 |
| 2 | C1-S2-C3-C4 -173°; C9-C10-C11-C12 79°; C9-C10-C17-O18 63°; C10-C17-O18-H46 -159°; C10-C17-C19-N20 -150°; C10 on C11 equatorial; hydrogen bond O18-H···O24 1.97 Å; hydrogen bond O24-H···N20 2.11 Å | 4.37 |
| 3 | C1-S2-C3-C4 78°; C9-C10-C11-C12 -67°; C9-C10-C17-O18 58°; C10-C17-O18-H46 118°; C10-C17-C19-N20 -119°; C10 on C11 equatorial; hydrogen bond O18-H···N20 2.01 Å | 6.05 |
| 4 | C1-S2-C3-C4 -66°; C9-C10-C11-C12 -66°; C9-C10-C17-O18 174°; C10-C17-O18-H46 -19°; C10-C17-C19-N20 -118°; hydrogen bond O18-H···N16 1.78 Å; hydrogen bond O24-H···O18 1.94 Å | 7.38 |
| 5 | C1-S2-C3-C4 -171°; C9-C10-C11-C12 -50°; C9-C10-C17-O18 67°; C10-C17-O18-H46 135°; C10-C17-C19-N20 -131°; hydrogen bond O18-H···N20 1.98 Å | 8.31 |

## CS[C@H]1CCCN1C#C[C@@H]([C@H]1CCCCN1)[C@](O)(/C=N\O)CCO

| conformer | shape | ΔE (kcal/mol) |
| --- | --- | --- |
| 1 | C1-S2-C3-C4 -66°; C9-C10-C11-C12 -69°; C9-C10-C17-O18 -60°; C10-C17-O18-H46 -35°; C10-C17-C19-N20 -61°; C10 on C11 equatorial; hydrogen bond O18-H···N16 1.87 Å | 0.00 |
| 2 | C1-S2-C3-C4 80°; C9-C10-C11-C12 -69°; C9-C10-C17-O18 -58°; C10-C17-O18-H46 -37°; C10-C17-C19-N20 -54°; C10 on C11 equatorial; hydrogen bond O18-H···N16 1.88 Å | 0.89 |
| 3 | C1-S2-C3-C4 -68°; C9-C10-C11-C12 -70°; C9-C10-C17-O18 -63°; C10-C17-O18-H46 161°; C10-C17-C19-N20 -69°; hydrogen bond N16-H···O18 2.10 Å; hydrogen bond O18-H···O24 1.89 Å | 8.56 |
| 4 | C1-S2-C3-C4 85°; C9-C10-C11-C12 75°; C9-C10-C17-O18 -54°; C10-C17-O18-H46 57°; C10-C17-C19-N20 -62°; C10 on C11 equatorial | 8.74 |